**Computed conformers (isolated molecules, atoms numbered as in the SMILES, hydrogens last, from a machine-learned potential, ±0.1 kcal/mol)**

**CCO[C@@]1(C(F)(F)F)[C@@H](F)O[C@@H](CN)[C@]1(CC)C(F)(F)F**

| conformer | shape | relative energy (kcal/mol) |
| --- | --- | --- |
| 1 | C1-C2-O3-C4 -157°; C2-O3-C4-C5 -67°; O3-C4-C5-F6 -49°; O11-C12-C13-N14 -57°; C12-C13-N14-H31 -64° | 0.00 |
| 2 | C1-C2-O3-C4 -156°; C2-O3-C4-C5 -67°; O3-C4-C5-F6 -49°; O11-C12-C13-N14 -61°; C12-C13-N14-H31 66° | 0.04 |
| 3 | C1-C2-O3-C4 -163°; C2-O3-C4-C5 -46°; O3-C4-C5-F6 -53°; O11-C12-C13-N14 -57°; C12-C13-N14-H31 -61° | 0.05 |
| 4 | C1-C2-O3-C4 127°; C2-O3-C4-C5 -66°; O3-C4-C5-F6 61°; O11-C12-C13-N14 -57°; C12-C13-N14-H31 56° | 1.22 |
| 5 | C1-C2-O3-C4 133°; C2-O3-C4-C5 -76°; O3-C4-C5-F6 -56°; O11-C12-C13-N14 -64°; C12-C13-N14-H31 -177° | 1.53 |

**CCO[C@@]1(C(F)(F)F)[C@@H](F)O[C@H](CN)[C@@]1(CC)C(F)(F)F**

| conformer | shape | relative energy (kcal/mol) |
| --- | --- | --- |
| 1 | C1-C2-O3-C4 -156°; C2-O3-C4-C5 -68°; O3-C4-C5-F6 68°; O11-C12-C13-N14 57°; C12-C13-N14-H31 -55° | 0.00 |
| 2 | C1-C2-O3-C4 -154°; C2-O3-C4-C5 -69°; O3-C4-C5-F6 68°; O11-C12-C13-N14 -62°; C12-C13-N14-H31 176° | 0.51 |
| 3 | C1-C2-O3-C4 147°; C2-O3-C4-C5 -87°; O3-C4-C5-F6 -54°; O11-C12-C13-N14 58°; C12-C13-N14-H31 62° | 0.86 |
| 4 | C1-C2-O3-C4 -155°; C2-O3-C4-C5 -68°; O3-C4-C5-F6 -174°; O11-C12-C13-N14 162°; C12-C13-N14-H31 -65° | 0.99 |
| 5 | C1-C2-O3-C4 165°; C2-O3-C4-C5 49°; O3-C4-C5-F6 52°; O11-C12-C13-N14 57°; C12-C13-N14-H31 63° | 2.23 |

**COc1ccc([C@@H](O)CS(C)(=O)=O)cc1**

| conformer | shape | relative energy (kcal/mol) |
| --- | --- | --- |
| 1 | C1-O2-C3-C4 1°; C5-C6-C7-O8 -13°; C6-C7-O8-H22 79°; C6-C7-C9-S10 -64°; C7-C9-S10-C11 81°; hydrogen bond O8-H···O12 1.94 Å | 0.00 |
| 2 | C1-O2-C3-C4 -180°; C5-C6-C7-O8 157°; C6-C7-O8-H22 176°; C6-C7-C9-S10 167°; C7-C9-S10-C11 166°; hydrogen bond O8-H···O12 2.01 Å | 0.43 |
| 3 | C1-O2-C3-C4 180°; C5-C6-C7-O8 158°; C6-C7-O8-H22 172°; C6-C7-C9-S10 173°; C7-C9-S10-C11 -74°; hydrogen bond O8-H···O13 1.96 Å | 0.46 |
| 4 | C1-O2-C3-C4 179°; C5-C6-C7-O8 -37°; C6-C7-O8-H22 171°; C6-C7-C9-S10 173°; C7-C9-S10-C11 -73°; hydrogen bond O8-H···O13 1.96 Å | 0.68 |
| 5 | C1-O2-C3-C4 -1°; C5-C6-C7-O8 135°; C6-C7-O8-H22 -55°; C6-C7-C9-S10 168°; C7-C9-S10-C11 75° | 0.81 |